# Bond dissociation enthalpy by substituent (computed, gas phase, 298.15 K, from a machine-learned potential, ±0.5 kcal/mol)

{"substituent": "tert-butyl", "molecule": "CC(C)(C)c1c[nH]c(=O)nc1N", "product": "CC(C)(C)c1[c][nH]c(=O)nc1N + [H]", "bond_dissociation_enthalpy_kcal_per_mol": 110.6}
{"substituent": "formyl", "molecule": "Nc1nc(=O)[nH]cc1C=O", "product": "Nc1nc(=O)[nH][c]c1C=O + [H]", "bond_dissociation_enthalpy_kcal_per_mol": 111.9}
{"substituent": "methoxycarbonyl", "molecule": "COC(=O)c1c[nH]c(=O)nc1N", "product": "COC(=O)c1[c][nH]c(=O)nc1N + [H]", "bond_dissociation_enthalpy_kcal_per_mol": 112.6}
{"substituent": "dihydroxyboryl", "molecule": "Nc1nc(=O)[nH]cc1B(O)O", "product": "Nc1nc(=O)[nH][c]c1B(O)O + [H]", "bond_dissociation_enthalpy_kcal_per_mol": 108.7}
{"substituent": "silyl", "molecule": "Nc1nc(=O)[nH]cc1[SiH3]", "product": "Nc1nc(=O)[nH][c]c1[SiH3] + [H]", "bond_dissociation_enthalpy_kcal_per_mol": 110.8}
{"substituent": "nitro", "molecule": "Nc1nc(=O)[nH]cc1[N+](=O)[O-]", "product": "Nc1nc(=O)[nH][c]c1[N+](=O)[O-] + [H]", "bond_dissociation_enthalpy_kcal_per_mol": 114.3}
{"substituent": "2-oxopropyl", "molecule": "CC(=O)Cc1c[nH]c(=O)nc1N", "product": "CC(=O)Cc1[c][nH]c(=O)nc1N + [H]", "bond_dissociation_enthalpy_kcal_per_mol": 111.7}
{"substituent": "phenoxy", "molecule": "Nc1nc(=O)[nH]cc1Oc1ccccc1", "product": "Nc1nc(=O)[nH][c]c1Oc1ccccc1 + [H]", "bond_dissociation_enthalpy_kcal_per_mol": 114.1}

{"substituent": "methyl", "molecule": "Cc1nc2ccc(C(C)(C)C)cc2[nH]1", "product": "Cc1nc2[c]cc(C(C)(C)C)cc2[nH]1 + [H]", "bond_dissociation_enthalpy_kcal_per_mol": 114.1}
{"substituent": "vinyl", "molecule": "C=Cc1nc2ccc(C(C)(C)C)cc2[nH]1", "product": "C=Cc1nc2[c]cc(C(C)(C)C)cc2[nH]1 + [H]", "bond_dissociation_enthalpy_kcal_per_mol": 114.2}
{"substituent": "methylsulfonyl", "molecule": "CC(C)(C)c1ccc2nc(S(C)(=O)=O)[nH]c2c1", "product": "CC(C)(C)c1c[c]c2nc(S(C)(=O)=O)[nH]c2c1 + [H]", "bond_dissociation_enthalpy_kcal_per_mol": 114.6}
{"substituent": "trifluoromethyl", "molecule": "CC(C)(C)c1ccc2nc(C(F)(F)F)[nH]c2c1", "product": "CC(C)(C)c1c[c]c2nc(C(F)(F)F)[nH]c2c1 + [H]", "bond_dissociation_enthalpy_kcal_per_mol": 114.6}
{"substituent": "formyl", "molecule": "CC(C)(C)c1ccc2nc(C=O)[nH]c2c1", "product": "CC(C)(C)c1c[c]c2nc(C=O)[nH]c2c1 + [H]", "bond_dissociation_enthalpy_kcal_per_mol": 114.5}
{"substituent": "acetamido", "molecule": "CC(=O)Nc1nc2ccc(C(C)(C)C)cc2[nH]1", "product": "CC(=O)Nc1nc2[c]cc(C(C)(C)C)cc2[nH]1 + [H]", "bond_dissociation_enthalpy_kcal_per_mol": 114.1}
{"substituent": "isopropyl", "molecule": "CC(C)c1nc2ccc(C(C)(C)C)cc2[nH]1", "product": "CC(C)c1nc2[c]cc(C(C)(C)C)cc2[nH]1 + [H]", "bond_dissociation_enthalpy_kcal_per_mol": 114.0}
{"substituent": "fluoro", "molecule": "CC(C)(C)c1ccc2nc(F)[nH]c2c1", "product": "CC(C)(C)c1c[c]c2nc(F)[nH]c2c1 + [H]", "bond_dissociation_enthalpy_kcal_per_mol": 114.5}

{"substituent": "hydroxymethyl", "molecule": "C=CCOC(=O)CCO", "product": "C=CC[O] + O=[C]CCO", "bond_dissociation_enthalpy_kcal_per_mol": 101.3}
{"substituent": "mercapto", "molecule": "C=CCOC(=O)CS", "product": "C=CC[O] + O=[C]CS", "bond_dissociation_enthalpy_kcal_per_mol": 99.2}
{"substituent": "aminomethyl", "molecule": "C=CCOC(=O)CCN", "product": "C=CC[O] + NCC[C]=O", "bond_dissociation_enthalpy_kcal_per_mol": 100.6}
{"substituent": "trifluoromethoxy", "molecule": "C=CCOC(=O)COC(F)(F)F", "product": "C=CC[O] + O=[C]COC(F)(F)F", "bond_dissociation_enthalpy_kcal_per_mol": 100.3}
{"substituent": "acetoxy", "molecule": "C=CCOC(=O)COC(C)=O", "product": "C=CC[O] + CC(=O)OC[C]=O", "bond_dissociation_enthalpy_kcal_per_mol": 100.5}
{"substituent": "cyano", "molecule": "C=CCOC(=O)CC#N", "product": "C=CC[O] + N#CC[C]=O", "bond_dissociation_enthalpy_kcal_per_mol": 101.0}
{"substituent": "ethynyl", "molecule": "C#CCC(=O)OCC=C", "product": "C#CC[C]=O + C=CC[O]", "bond_dissociation_enthalpy_kcal_per_mol": 99.9}
{"substituent": "propargyl", "molecule": "C#CCCC(=O)OCC=C", "product": "C#CCC[C]=O + C=CC[O]", "bond_dissociation_enthalpy_kcal_per_mol": 100.2}